Computed positions (Å), relaxed positions (Å), forces (kcal/mol/Å, ±0.2) and work on the way back, half of force times distance (kcal/mol), distorted molecules. Atoms in the order of the SMILES, hydrogens last

## C[Si](C)(C)CC(N)=S

| atom | x (Å) | y (Å) | z (Å) | x0 (Å) | y0 (Å) | z0 (Å) | Fx (kcal/mol/Å) | Fy (kcal/mol/Å) | Fz (kcal/mol/Å) | work (kcal/mol) |
| --- | --- | --- | --- | --- | --- | --- | --- | --- | --- | --- |
| C1 | 1.064 | 0.740 | -1.328 | 1.048 | 0.737 | -1.338 | 8.6 | -29.4 | -8.8 | 0.0 |
| Si2 | 0.204 | -0.569 | -0.326 | 0.193 | -0.586 | -0.333 | -8.7 | -25.8 | -26.4 | 0.4 |
| C3 | 1.283 | -2.059 | -0.083 | 1.337 | -2.040 | -0.085 | 63.6 | 49.7 | -41.2 | 2.2 |
| C4 | -1.356 | -1.170 | -1.212 | -1.378 | -1.124 | -1.168 | -19.9 | 53.2 | 68.2 | 2.9 |
| C5 | -0.167 | 0.117 | 1.326 | -0.177 | 0.113 | 1.395 | -16.5 | -28.0 | 53.2 | 2.0 |
| C6 | -1.016 | 1.335 | 1.322 | -1.043 | 1.326 | 1.356 | -26.4 | -51.4 | 6.7 | 0.7 |
| N7 | -0.369 | 2.451 | 1.268 | -0.382 | 2.496 | 1.293 | 16.4 | 71.7 | -2.4 | 1.5 |
| S8 | -2.671 | 1.259 | 1.324 | -2.693 | 1.260 | 1.327 | 0.0 | 1.3 | -1.6 | 0.0 |
| H9 | 0.476 | 1.604 | -1.447 | 0.400 | 1.603 | -1.484 | -25.1 | 22.5 | -10.1 | 1.1 |
| H10 | 1.287 | 0.286 | -2.308 | 1.318 | 0.354 | -2.324 | 0.2 | 9.8 | 5.2 | 0.3 |
| H11 | 1.972 | 1.116 | -0.897 | 1.966 | 1.077 | -0.856 | 17.0 | -3.9 | 7.0 | 0.2 |
| H12 | 2.247 | -1.761 | 0.393 | 2.260 | -1.745 | 0.416 | -14.6 | -4.9 | -0.1 | -0.1 |
| H13 | 1.627 | -2.449 | -1.066 | 1.606 | -2.483 | -1.045 | -10.9 | 2.2 | 10.2 | 0.2 |
| H14 | 0.859 | -2.814 | 0.455 | 0.861 | -2.816 | 0.516 | -27.7 | -46.6 | 33.3 | 1.0 |
| H15 | -1.931 | -1.881 | -0.593 | -1.900 | -1.874 | -0.573 | 6.9 | 7.9 | -5.5 | 0.1 |
| H16 | -1.974 | -0.233 | -1.306 | -2.058 | -0.284 | -1.302 | 5.9 | -23.6 | -2.9 | 0.3 |
| H17 | -1.173 | -1.573 | -2.134 | -1.161 | -1.556 | -2.146 | 11.6 | -22.7 | -55.2 | 0.2 |
| H18 | 0.775 | 0.239 | 1.864 | 0.779 | 0.329 | 1.880 | 6.7 | 12.2 | -4.5 | 0.5 |
| H19 | -0.653 | -0.673 | 1.981 | -0.682 | -0.667 | 1.962 | 3.8 | 18.3 | -24.3 | 0.2 |
| H20 | 0.620 | 2.544 | 1.366 | 0.620 | 2.534 | 1.296 | 7.3 | -7.0 | -0.4 | 0.0 |
| H21 | -0.900 | 3.313 | 1.252 | -0.911 | 3.346 | 1.216 | 1.7 | -5.4 | -0.3 | -0.1 |

Sum of the work: 13.7 kcal/mol. Energy above the relaxed shape: 13.2 kcal/mol

## COc1ccc([C@H]2C=C[C@@H](C(F)(F)F)C=C2)cc1

| atom | x (Å) | y (Å) | z (Å) | x0 (Å) | y0 (Å) | z0 (Å) | Fx (kcal/mol/Å) | Fy (kcal/mol/Å) | Fz (kcal/mol/Å) | work (kcal/mol) |
| --- | --- | --- | --- | --- | --- | --- | --- | --- | --- | --- |
| C1 | 0.121 | 4.790 | -1.432 | 0.121 | 4.790 | -1.432 | 0.5 | -0.2 | 0.6 | 0.0 |
| O2 | -1.012 | 4.263 | -0.769 | -1.012 | 4.263 | -0.769 | 0.2 | -0.5 | 0.0 | 0.0 |
| C3 | -0.960 | 2.951 | -0.414 | -0.960 | 2.951 | -0.414 | -1.0 | 0.2 | 0.3 | 0.0 |
| C4 | -2.087 | 2.455 | 0.243 | -2.087 | 2.455 | 0.243 | 0.8 | -0.8 | -0.1 | 0.0 |
| C5 | -2.126 | 1.128 | 0.643 | -2.126 | 1.128 | 0.643 | 0.4 | 0.4 | -0.4 | 0.0 |
| C6 | -1.052 | 0.271 | 0.400 | -1.052 | 0.271 | 0.400 | -0.4 | 0.9 | 0.0 | 0.0 |
| C7 | -1.091 | -1.184 | 0.834 | -1.091 | -1.184 | 0.834 | 1.9 | 0.8 | -1.4 | 0.0 |
| C8 | -1.001 | -2.095 | -0.356 | -1.001 | -2.095 | -0.356 | -5.2 | 0.3 | -3.0 | 0.0 |
| C9 | -0.041 | -2.999 | -0.540 | -0.041 | -2.999 | -0.540 | -8.5 | 18.9 | -10.8 | 0.0 |
| C10 | 1.063 | -3.132 | 0.420 | 1.061 | -3.237 | 0.450 | 6.6 | -109.9 | 26.8 | 6.2 |
| C11 | 2.416 | -3.061 | -0.213 | 2.416 | -3.061 | -0.213 | 7.7 | 13.8 | -7.1 | 0.0 |
| F12 | 2.554 | -3.883 | -1.262 | 2.554 | -3.883 | -1.262 | -3.0 | 0.1 | 4.1 | 0.0 |
| F13 | 3.414 | -3.339 | 0.637 | 3.414 | -3.339 | 0.637 | -5.1 | -0.9 | -0.5 | 0.0 |
| F14 | 2.611 | -1.817 | -0.658 | 2.611 | -1.817 | -0.658 | 9.9 | 7.6 | -6.5 | 0.0 |
| C15 | 0.956 | -2.367 | 1.667 | 0.956 | -2.367 | 1.667 | -2.9 | 23.8 | 4.5 | 0.0 |
| C16 | -0.012 | -1.469 | 1.837 | -0.012 | -1.469 | 1.837 | -0.6 | 2.6 | 5.1 | 0.0 |
| C17 | 0.064 | 0.779 | -0.255 | 0.064 | 0.779 | -0.255 | 0.0 | -0.6 | 0.2 | 0.0 |
| C18 | 0.121 | 2.108 | -0.663 | 0.121 | 2.108 | -0.663 | 0.5 | 0.8 | -0.4 | 0.0 |
| H19 | -0.107 | 5.831 | -1.630 | -0.107 | 5.831 | -1.630 | -0.1 | 0.4 | -0.1 | 0.0 |
| H20 | 1.011 | 4.726 | -0.803 | 1.011 | 4.726 | -0.803 | -0.3 | 0.0 | -0.3 | 0.0 |
| H21 | 0.305 | 4.272 | -2.374 | 0.305 | 4.272 | -2.374 | 0.0 | -0.1 | -0.2 | 0.0 |
| H22 | -2.915 | 3.122 | 0.429 | -2.915 | 3.122 | 0.429 | -0.4 | 0.4 | 0.0 | 0.0 |
| H23 | -3.005 | 0.753 | 1.151 | -3.005 | 0.753 | 1.151 | -0.3 | 0.0 | 0.1 | 0.0 |
| H24 | -2.062 | -1.344 | 1.316 | -2.062 | -1.344 | 1.316 | 0.1 | 0.0 | 0.1 | 0.0 |
| H25 | -1.770 | -1.977 | -1.109 | -1.770 | -1.977 | -1.109 | -1.7 | -1.2 | 1.3 | 0.0 |
| H26 | -0.036 | -3.608 | -1.434 | -0.036 | -3.608 | -1.434 | 2.0 | -0.7 | 2.0 | 0.0 |
| H27 | 1.054 | -4.290 | 0.754 | 1.054 | -4.290 | 0.754 | 0.6 | 47.4 | -13.6 | 0.0 |
| H28 | 1.710 | -2.502 | 2.431 | 1.710 | -2.502 | 2.431 | 0.4 | -1.8 | -1.8 | 0.0 |
| H29 | -0.030 | -0.875 | 2.743 | -0.030 | -0.875 | 2.743 | -1.9 | -1.4 | 1.0 | 0.0 |
| H30 | 0.908 | 0.130 | -0.452 | 0.908 | 0.130 | -0.452 | 0.0 | 0.0 | -0.1 | 0.0 |
| H31 | 1.003 | 2.469 | -1.169 | 1.003 | 2.469 | -1.169 | -0.2 | -0.2 | 0.1 | 0.0 |

Sum of the work: 6.2 kcal/mol. Energy above the relaxed shape: 6.7 kcal/mol

## CC(=O)N[C@@H]1O[C@H]1B(O)O

| atom | x (Å) | y (Å) | z (Å) | x0 (Å) | y0 (Å) | z0 (Å) | Fx (kcal/mol/Å) | Fy (kcal/mol/Å) | Fz (kcal/mol/Å) | work (kcal/mol) |
| --- | --- | --- | --- | --- | --- | --- | --- | --- | --- | --- |
| C1 | -3.215 | 0.499 | 0.645 | -3.272 | 0.422 | 0.765 | 69.9 | -149.8 | 337.0 | 24.0 |
| C2 | -1.822 | -0.305 | 0.891 | -1.936 | -0.264 | 0.883 | -0.6 | 83.6 | -91.0 | 2.1 |
| O3 | -1.384 | -1.186 | 1.594 | -1.737 | -1.208 | 1.616 | -46.0 | 20.0 | -5.9 | 7.8 |
| N4 | -0.967 | 0.394 | -0.058 | -0.947 | 0.267 | 0.086 | 269.1 | -847.9 | 439.7 | 88.2 |
| C5 | 0.392 | -0.165 | 0.161 | 0.400 | -0.122 | 0.239 | -56.4 | 208.3 | -62.8 | 1.8 |
| O6 | 1.369 | 0.994 | 0.803 | 1.307 | 0.867 | 0.702 | -17.8 | -55.9 | -62.8 | 7.3 |
| C7 | 1.434 | 0.359 | -0.604 | 1.439 | 0.374 | -0.671 | 28.2 | 50.3 | -54.6 | 2.3 |
| B8 | 2.732 | -0.567 | -0.899 | 2.746 | -0.476 | -0.912 | -38.6 | 37.5 | -52.5 | 1.8 |
| O9 | 3.069 | -0.946 | -2.203 | 3.118 | -0.957 | -2.127 | -31.7 | 18.3 | 1.3 | -0.8 |
| O10 | 3.460 | -0.887 | 0.126 | 3.530 | -0.762 | 0.149 | 7.7 | 12.9 | 120.3 | 2.5 |
| H11 | -3.979 | -0.295 | 1.204 | -4.049 | -0.274 | 1.064 | 33.2 | 46.1 | -30.4 | 1.5 |
| H12 | -3.197 | 1.306 | 1.439 | -3.289 | 1.275 | 1.443 | 2.1 | -14.7 | -25.1 | 0.1 |
| H13 | -3.680 | 0.752 | -0.092 | -3.461 | 0.779 | -0.245 | -89.6 | 61.8 | -217.2 | 7.6 |
| H14 | -1.156 | 1.014 | -0.365 | -1.134 | 1.127 | -0.400 | -209.7 | 731.1 | -363.2 | 45.4 |
| H15 | 0.530 | -0.930 | 0.710 | 0.484 | -1.090 | 0.713 | 0.1 | -124.3 | 79.8 | 10.1 |
| H16 | 1.041 | 1.052 | -1.492 | 1.100 | 1.101 | -1.406 | 24.4 | -26.2 | 46.5 | 2.1 |
| H17 | 2.430 | -0.577 | -2.878 | 2.513 | -0.739 | -2.834 | 28.2 | -16.3 | 32.1 | 3.2 |
| H18 | 3.093 | -0.440 | 1.064 | 3.188 | -0.325 | 0.936 | 27.5 | -34.8 | -91.3 | 5.1 |

Sum of the work: 211.9 kcal/mol. Energy above the relaxed shape: 186.7 kcal/mol